# Reaction energies, computed (gas phase, 298.15 K, ±1.8 to 4 kJ/mol)

reaction: type; ΔH (kJ/mol)
FC(F)(F)O[SiH2]OCc1ccco1 + O[N+](=O)[O-] (nitric acid) = O=[N+]([O-])c1ccoc1CO[SiH2]OC(F)(F)F + O (water): nitration of the aromatic ring with nitric acid; -108
FC(F)CO[SiH2]C1CCC1 + [H][H] (hydrogen) = CCCC[SiH2]OCC(F)F: opening of the four-membered ring with hydrogen; -149
FCCO[SiH2]C(F)F + ClCl (chlorine) = FC(Cl)CO[SiH2]C(F)F + Cl (hydrogen chloride): chlorination of a saturated carbon; -123
FCCO[SiH3] + C (methane) = CCO[SiH3] + CF (fluoromethane): exchange of groups with methane; 21
FCO[SiH3] + ClCl (chlorine) = FC(Cl)O[SiH3] + Cl (hydrogen chloride): chlorination of a saturated carbon; -133
F[SiH2]OCOC(F)(F)F + ClCl (chlorine) = F[SiH2]OC(Cl)OC(F)(F)F + Cl (hydrogen chloride): chlorination of a saturated carbon; -118